Reaction energies, calculated (isolated molecules, 298.15 K, ±0.4 to 1.2 kcal/mol)

reaction: ΔH (kcal/mol)
O=C(O)c1cc(C(=O)N2CCCCC2)cc2ncc(Cl)cc12 + Cl (hydrogen chloride) -> O=C(O)c1cc(C(=O)N2CCCCC2)cc2ncccc12 + ClCl (chlorine): 28.5
Cc1cc(C(=O)N2CCCCC2)cc2ncccc12 + O=CO (formic acid) -> O=C(O)c1cc(C(=O)N2CCCCC2)cc2ncccc12 + C (methane): -7.3
CC1CCCC1C(F)(F)F + FC(F)F (fluoroform) -> FC(F)(F)C1CCCC1C(F)(F)F + C (methane): -6.4
FC(F)(F)C1CCC(Cl)C1C(F)(F)F + Cl (hydrogen chloride) -> FC(F)(F)C1CCCC1C(F)(F)F + ClCl (chlorine): 31.4
FC(F)(Cl)NC(=S)NOC(F)(F)F + Cl (hydrogen chloride) -> FC(F)NC(=S)NOC(F)(F)F + ClCl (chlorine): 22.8
FC(F)N=CC1CC=CCC1 -> C=CC=NC(F)F + C=CC=C (1,3-butadiene): 37.1
CC(Cl)C=NC(F)F -> C=CC=NC(F)F + Cl (hydrogen chloride): 12.6
O=C(Cc1ccncc1)NCS -> O=C(Cc1ccncc1)N=CS + [H][H] (hydrogen): 31.6
O=C(N=CS)C(Cl)c1ccncc1 + Cl (hydrogen chloride) -> O=C(Cc1ccncc1)N=CS + ClCl (chlorine): 25.2
COc1onc(C2CC2)c1Cl + Cl (hydrogen chloride) -> COc1cc(C2CC2)no1 + ClCl (chlorine): 24.3
COc1cc(C2CC2Cl)no1 + Cl (hydrogen chloride) -> COc1cc(C2CC2)no1 + ClCl (chlorine): 28.1
CN(C)c1cc(Cl)nc(C#N)c1 + Cl (hydrogen chloride) -> CN(C)c1ccnc(C#N)c1 + ClCl (chlorine): 30.3
CN(C)c1cc(C#N)nc([N+](=O)[O-])c1 + O (water) -> CN(C)c1ccnc(C#N)c1 + O[N+](=O)[O-] (nitric acid): 27.9
OC(S)C#CCCl + Cl (hydrogen chloride) -> CC#CC(O)S + ClCl (chlorine): 23.2
CC#CC(=O)S + [H][H] (hydrogen) -> CC#CC(O)S: -9.6
CC(C)(C)c1csc(N)n1 + 2 O (water) -> CC(C)(C)c1csc([N+](=O)[O-])n1 + 3 [H][H] (hydrogen): 118.2
CC(C)(C)c1nc([N+](=O)[O-])sc1Cl + Cl (hydrogen chloride) -> CC(C)(C)c1csc([N+](=O)[O-])n1 + ClCl (chlorine): 21.8
CCNS(C)(=O)=O + O=C=O (carbon dioxide) -> CCNS(=O)(=O)CC(=O)O: 9.5
CC(Cl)NS(=O)(=O)CC(=O)O + Cl (hydrogen chloride) -> CCNS(=O)(=O)CC(=O)O + ClCl (chlorine): 33.3
O=S(=O)(c1cnn[nH]1)c1ccnn1COC1CC(Cl)CS1 + Cl (hydrogen chloride) -> O=S(=O)(c1cnn[nH]1)c1ccnn1COC1CCCS1 + ClCl (chlorine): 29.2
O=[N+]([O-])c1cnn(COC2CCCS2)c1S(=O)(=O)c1cnn[nH]1 + O (water) -> O=S(=O)(c1cnn[nH]1)c1ccnn1COC1CCCS1 + O[N+](=O)[O-] (nitric acid): 21.3
CCCNCNC(C)=O -> CCC=NCNC(C)=O + [H][H] (hydrogen): 19.9
CC(=O)O (acetic acid) + CCC=NCN -> CCC=NCNC(C)=O + O (water): -5.1